## Reaction enthalpies from bond strengths, calculated (gas phase, 298.15 K, bond dissociation enthalpies in kJ/mol, ±2 kJ/mol)

O=C(CS)OCc1ccc(Cl)cc1 + N (ammonia) -> NCl + O=C(CS)OCc1ccccc1
Broken: Cl-C in O=C(CS)OCc1ccc(Cl)cc1 405.4, N-H in N (ammonia) 448.6
Formed: Cl-N in NCl 256.4, C-H in O=C(CS)OCc1ccccc1 471.9
ΔH = 854.0 - 728.3 = 125.7 kJ/mol